Computed positions (Å), relaxed molecules. Atoms in the order of the SMILES, hydrogens last

# COCCC(=O)/N=C/[S@](C)=O

atom x y z
C1 -1.516 -2.240 -1.617
O2 -1.230 -0.954 -1.109
C3 -1.190 0.015 -2.136
C4 -0.816 1.335 -1.492
C5 0.525 1.168 -0.818
O6 1.553 0.989 -1.419
N7 0.502 1.290 0.590
C8 0.497 0.254 1.307
S9 0.515 0.398 3.107
C10 2.256 0.856 3.176
O11 0.393 -0.983 3.623
H12 -0.746 -2.558 -2.326
H13 -2.487 -2.255 -2.119
H14 -1.536 -2.924 -0.775
H15 -0.440 -0.260 -2.885
H16 -2.165 0.090 -2.629
H17 -1.575 1.633 -0.772
H18 -0.721 2.102 -2.259
H19 0.445 -0.778 0.954
H20 2.387 1.790 2.635
H21 2.503 0.978 4.228
H22 2.846 0.055 2.736

# C#CC[C@H]1COC(=O)[C@@H]1c1ccc(C#N)cc1

atom x y z
C1 2.430 1.745 -2.530
C2 2.184 1.659 -1.353
C3 1.840 1.545 0.063
C4 0.344 1.699 0.327
C5 -0.241 3.051 -0.057
O6 -1.650 2.818 -0.219
C7 -1.886 1.504 -0.453
O8 -2.985 1.069 -0.617
C9 -0.559 0.759 -0.475
C10 -0.598 -0.657 0.012
C11 0.261 -1.598 -0.555
C12 0.299 -2.903 -0.081
C13 -0.535 -3.276 0.972
C14 -0.506 -4.622 1.465
N15 -0.478 -5.710 1.864
C16 -1.403 -2.343 1.544
C17 -1.430 -1.043 1.064
H18 2.667 1.826 -3.562
H19 2.167 0.571 0.432
H20 2.390 2.297 0.631
H21 0.165 1.524 1.391
H22 0.170 3.406 -1.004
H23 -0.119 3.815 0.706
H24 -0.223 0.775 -1.517
H25 0.902 -1.308 -1.377
H26 0.964 -3.630 -0.523
H27 -2.053 -2.643 2.354
H28 -2.119 -0.331 1.497